Distorted molecules, computed positions (Å), relaxed positions (Å), forces (eV/Å, ±0.009) and work on the way back, half of force times distance (eV). Atoms in the order of the SMILES, hydrogens last

**C=C(C)C/C=C/N(C)C**

atom x y z x0 y0 z0 Fx Fy Fz work
C1 0.575 1.423 -3.282 0.575 1.423 -3.282 0.040 -0.026 0.000 0.000
C2 0.373 0.438 -2.403 0.373 0.438 -2.403 -0.008 0.033 -0.014 0.000
C3 1.363 -0.668 -2.199 1.363 -0.668 -2.199 0.006 -0.014 0.011 0.000
C4 -0.871 0.387 -1.551 -0.871 0.387 -1.551 0.019 -0.039 0.011 0.000
C5 -0.573 0.547 -0.087 -0.573 0.547 -0.087 -0.020 -0.034 0.030 0.000
C6 -0.909 -0.380 0.822 -0.909 -0.380 0.822 -0.005 0.034 -0.062 0.000
N7 -0.766 -0.300 2.202 -0.766 -0.300 2.202 0.114 -0.140 0.076 0.000
C8 -0.428 -1.554 2.846 -0.428 -1.554 2.846 2.026 -0.453 -0.424 0.000
C9 -0.012 0.828 2.698 -0.012 0.828 2.698 -0.024 0.032 0.026 0.000
H10 1.472 1.463 -3.885 1.472 1.463 -3.885 -0.021 -0.001 0.010 0.000
H11 -0.154 2.210 -3.417 -0.154 2.210 -3.417 -0.011 0.012 0.001 0.000
H12 1.692 -0.702 -1.159 1.692 -0.702 -1.159 -0.004 -0.001 -0.003 0.000
H13 2.235 -0.545 -2.838 2.235 -0.545 -2.838 0.000 0.000 -0.007 0.000
H14 0.905 -1.635 -2.418 0.905 -1.635 -2.418 0.001 0.004 0.000 0.000
H15 -1.557 1.167 -1.888 -1.557 1.167 -1.888 -0.011 0.012 0.001 0.000
H16 -1.372 -0.574 -1.705 -1.372 -0.574 -1.705 -0.003 0.012 -0.001 0.000
H17 -0.077 1.463 0.211 -0.077 1.463 0.211 -0.004 -0.001 0.000 0.000
H18 -1.387 -1.296 0.493 -1.387 -1.296 0.493 0.001 -0.006 -0.002 0.000
H19 0.716 -1.884 2.643 0.612 -1.855 2.661 -2.318 0.651 0.429 0.134
H20 -1.083 -2.339 2.476 -1.083 -2.339 2.476 0.096 -0.035 -0.046 0.000
H21 -0.574 -1.461 3.920 -0.574 -1.461 3.920 0.112 -0.012 -0.022 0.000
H22 -0.010 0.801 3.785 -0.010 0.801 3.785 0.004 -0.001 -0.003 0.000
H23 -0.482 1.755 2.376 -0.482 1.755 2.376 0.002 -0.007 -0.001 0.000
H24 1.027 0.824 2.342 1.027 0.824 2.342 0.007 -0.022 -0.007 0.000

Sum of the work: 0.134 eV. Energy above the relaxed shape: 0.149 eV

**CO/C(CC#N)=N/CC(N)=O**

atom x y z x0 y0 z0 Fx Fy Fz work
C1 1.964 -1.183 -1.349 2.015 -1.293 -1.298 1.908 -4.277 -5.010 0.156
O2 0.604 -1.674 -1.468 0.626 -1.616 -1.374 0.876 4.138 2.353 0.240
C3 -0.133 -0.773 -0.703 -0.194 -0.812 -0.682 -4.503 -2.010 -1.263 0.163
C4 -1.638 -1.239 -0.886 -1.626 -1.283 -0.816 4.159 6.514 13.142 0.342
C5 -2.123 -1.845 0.414 -2.100 -1.879 0.432 -0.921 -1.118 1.511 0.022
N6 -2.560 -2.316 1.412 -2.459 -2.341 1.429 1.309 1.351 -2.693 0.026
N7 0.139 0.240 -0.024 0.230 0.181 -0.024 3.643 -2.913 -1.491 0.252
C8 -0.750 0.951 0.737 -0.724 0.997 0.704 3.440 2.831 1.958 0.078
C9 0.002 2.281 1.187 -0.091 2.243 1.304 -5.762 1.016 4.928 0.537
N10 1.311 2.253 1.102 1.249 2.331 1.166 -0.911 4.543 2.413 0.283
O11 -0.758 3.127 1.926 -0.779 3.071 1.867 4.073 -3.313 -3.892 0.165
H12 2.489 -2.043 -2.019 2.516 -2.036 -1.907 -0.721 2.113 1.343 0.073
H13 2.419 -1.328 -0.440 2.358 -1.346 -0.267 0.311 0.011 2.515 0.208
H14 2.267 -0.253 -1.820 2.193 -0.292 -1.685 -0.934 0.293 0.090 0.035
H15 -1.768 -1.782 -1.547 -1.686 -2.021 -1.611 -1.627 -9.639 -11.052 1.439
H16 -2.255 -0.457 -1.035 -2.274 -0.443 -1.068 -1.782 3.090 -0.434 0.046
H17 -1.237 0.536 1.572 -1.170 0.446 1.536 0.028 -0.994 1.278 0.023
H18 -1.459 1.334 0.190 -1.544 1.350 0.072 -4.285 1.883 -3.189 0.385
H19 1.761 3.045 1.590 1.721 3.129 1.548 -0.017 -1.035 -0.791 -0.027
H20 1.742 1.562 0.627 1.739 1.611 0.671 1.716 -2.487 -1.714 -0.101

Sum of the work: 4.344 eV. Energy above the relaxed shape: 4.151 eV

**CC(=O)C[C@H](O)[C@@H](O)C#N**

atom x y z x0 y0 z0 Fx Fy Fz work
C1 -0.257 0.208 2.839 -0.112 0.349 2.975 3.123 4.265 8.804 1.126
C2 -0.661 0.005 1.561 -0.693 0.171 1.603 -1.835 2.638 -4.488 0.154
O3 -1.843 0.158 1.280 -1.887 0.260 1.395 -1.039 -0.804 0.074 -0.014
C4 0.341 0.010 0.418 0.282 -0.124 0.484 -5.048 -10.106 2.078 0.895
C5 -0.445 -0.212 -0.850 -0.359 0.008 -0.886 3.908 9.136 -2.197 1.213
O6 -1.570 -0.944 -1.031 -1.427 -0.902 -1.059 0.140 -0.153 0.901 -0.006
C7 0.825 -0.336 -2.077 0.604 -0.338 -2.018 -7.493 0.513 0.512 0.843
O8 0.115 -0.170 -3.297 -0.038 -0.250 -3.265 -3.871 -2.175 -0.220 0.380
C9 1.786 0.665 -2.005 1.751 0.580 -2.014 -1.206 -1.869 0.394 0.099
N10 2.679 1.349 -2.013 2.654 1.297 -1.933 2.985 2.745 0.134 -0.103
H11 0.578 -0.351 3.156 0.601 -0.444 3.194 0.838 -1.473 0.256 0.083
H12 0.576 1.361 3.083 0.434 1.293 3.009 -2.665 -2.713 -1.395 0.333
H13 -0.957 0.321 3.810 -0.905 0.362 3.718 1.024 -0.458 -2.932 0.152
H14 0.676 -1.153 0.629 0.649 -1.145 0.629 0.211 1.955 -0.096 0.005
H15 1.125 0.524 0.701 1.145 0.539 0.578 3.923 3.245 -0.125 0.071
H16 -0.581 1.073 -0.958 -0.706 1.035 -1.035 -0.910 -2.975 -0.688 0.140
H17 -2.188 -0.565 -0.334 -2.083 -0.667 -0.391 0.801 -0.552 -0.772 0.092
H18 0.936 -1.282 -1.722 0.985 -1.351 -1.845 2.142 -3.024 -0.276 0.174
H19 -0.965 -0.600 -3.203 -0.895 -0.674 -3.140 4.971 1.803 0.036 0.108

Sum of the work: 5.744 eV. Energy above the relaxed shape: 6.620 eV

**C=C(C)C(=O)C(=O)O**

atom x y z x0 y0 z0 Fx Fy Fz work
C1 -0.906 0.517 -1.214 -1.074 0.666 -1.171 -5.955 4.403 2.223 0.876
C2 -0.675 0.144 0.049 -0.645 0.217 0.018 1.946 -3.380 1.863 -0.123
C3 -1.465 0.130 1.529 -1.504 0.198 1.246 -6.675 -0.808 -14.396 2.140
C4 0.680 -0.488 0.271 0.730 -0.270 0.218 -0.752 4.060 2.594 0.355
O5 1.089 -0.546 1.466 1.139 -0.570 1.329 -0.412 -0.938 -3.415 0.235
C6 1.694 -0.272 -0.894 1.750 -0.446 -0.936 4.277 -4.554 1.256 0.490
O7 1.768 -0.085 -2.076 1.534 -0.252 -2.099 -1.198 0.711 1.682 0.061
O8 2.880 -0.957 -0.313 2.926 -0.861 -0.475 -1.352 1.895 -11.273 0.973
H9 -2.003 1.267 -1.035 -2.085 1.037 -1.268 2.828 -2.197 -1.307 0.289
H10 -0.432 0.761 -2.146 -0.437 0.669 -2.039 0.622 -0.830 0.175 0.046
H11 -1.661 -0.762 1.802 -1.585 -0.813 1.643 -0.557 -5.873 2.564 -0.075
H12 -2.618 0.520 0.959 -2.499 0.568 1.014 2.948 -0.899 2.213 0.215
H13 -1.129 0.846 1.944 -1.069 0.811 2.034 4.326 8.586 6.470 0.271
H14 2.957 -1.005 0.525 2.821 -0.954 0.487 -0.046 -0.177 9.350 -0.179

Sum of the work: 5.573 eV. Energy above the relaxed shape: 6.126 eV